**Conformers (calculated, isolated molecules, atoms numbered as in the SMILES, hydrogens last, ±0.4 kJ/mol)**

FC(F)(F)Oc1cccc2ncnnc12:

conformer	shape	relative energy (kJ/mol)
1	F1-C2-O5-C6 -174°; C2-O5-C6-C7 -86°	0.0
2	F1-C2-O5-C6 180°; C2-O5-C6-C7 0°	0.8

19
FC(F)(F)Oc1cccc2ncnnc12 conformer 1, 0.0 kJ/mol
F 0.956 0.632 3.906
C 0.248 0.767 2.806
F -1.019 1.024 3.147
F 0.688 1.819 2.127
O 0.355 -0.385 2.105
C -0.218 -0.386 0.843
C -1.539 -0.683 0.678
C -2.091 -0.742 -0.627
C -1.322 -0.514 -1.735
C 0.051 -0.214 -1.572
N 0.836 0.015 -2.652
C 2.088 0.281 -2.376
N 2.671 0.341 -1.144
N 1.934 0.125 -0.097
C 0.616 -0.150 -0.282
H -2.152 -0.872 1.545
H -3.140 -0.977 -0.737
H -1.723 -0.559 -2.736
H 2.761 0.478 -3.198

19
FC(F)(F)Oc1cccc2ncnnc12 conformer 2, 0.8 kJ/mol
F 2.439 3.364 -0.067
C 1.514 2.637 -0.654
F 0.435 3.395 -0.843
F 1.961 2.271 -1.855
O 1.267 1.579 0.148
C 0.330 0.641 -0.216
C -0.420 0.655 -1.359
C -1.354 -0.385 -1.600
C -1.534 -1.416 -0.722
C -0.762 -1.440 0.461
N -0.909 -2.447 1.356
C -0.139 -2.366 2.412
N 0.775 -1.395 2.698
N 0.929 -0.420 1.852
C 0.173 -0.418 0.724
H -0.319 1.445 -2.085
H -1.933 -0.346 -2.512
H -2.241 -2.212 -0.897
H -0.214 -3.143 3.159

FC(F)(F)Oc1cccc2nnccc12:

conformer	shape	relative energy (kJ/mol)
1	F1-C2-O5-C6 177°; C2-O5-C6-C7 81°	0.0
2	F1-C2-O5-C6 -61°; C2-O5-C6-C7 0°	0.7

FC(F)(F)Oc1ccccc1C#Cc1cnnnc1:

conformer	shape	relative energy (kJ/mol)
1	F1-C2-O5-C6 67°; C2-O5-C6-C7 -82°	0.0
2	F1-C2-O5-C6 -67°; C2-O5-C6-C7 82°	0.3
3	F1-C2-O5-C6 60°; C2-O5-C6-C7 1°	5.4

FC(F)(F)Oc1ccccc1CCC[C@H]1CCCSC1:

conformer	shape	relative energy (kJ/mol)
1	F1-C2-O5-C6 -176°; C2-O5-C6-C7 -81°; C10-C11-C12-C13 -79°; C11-C12-C13-C14 -63°; C12-C13-C14-C15 -175°; C14 on C15 axial	0.0
2	F1-C2-O5-C6 -77°; C2-O5-C6-C7 36°; C10-C11-C12-C13 -80°; C11-C12-C13-C14 -62°; C12-C13-C14-C15 -174°; C14 on C15 axial	0.6
3	F1-C2-O5-C6 -175°; C2-O5-C6-C7 -78°; C10-C11-C12-C13 -99°; C11-C12-C13-C14 -180°; C12-C13-C14-C15 -172°; C14 on C15 axial	0.7
4	F1-C2-O5-C6 -173°; C2-O5-C6-C7 -80°; C10-C11-C12-C13 -77°; C11-C12-C13-C14 -64°; C12-C13-C14-C15 174°; C14 on C15 axial	3.0
5	F1-C2-O5-C6 45°; C2-O5-C6-C7 51°; C10-C11-C12-C13 -98°; C11-C12-C13-C14 -174°; C12-C13-C14-C15 -57°; C14 on C15 axial	4.2

FC(F)(F)Oc1cccnn1:

conformer	shape	relative energy (kJ/mol)
1	F1-C2-O5-C6 -62°; C2-O5-C6-C7 -180°	0.0
2	F1-C2-O5-C6 -60°; C2-O5-C6-C7 0°	7.0

14
FC(F)(F)Oc1cccnn1 conformer 1, 0.0 kJ/mol
F 1.527 -1.294 2.190
C 2.116 -0.433 1.378
F 3.036 0.226 2.065
F 2.717 -1.098 0.407
O 1.254 0.516 0.906
C 0.177 0.151 0.140
C -0.628 1.208 -0.292
C -1.706 0.853 -1.059
C -1.887 -0.510 -1.327
N -1.080 -1.458 -0.882
N -0.024 -1.116 -0.130
H -0.390 2.225 -0.023
H -2.395 1.589 -1.447
H -2.716 -0.860 -1.925

14
FC(F)(F)Oc1cccnn1 conformer 2, 7.0 kJ/mol
F 1.442 -1.897 -1.281
C 1.169 -0.796 -1.983
F 2.054 -0.685 -2.948
F -0.036 -0.965 -2.530
O 1.243 0.324 -1.236
C 0.423 0.485 -0.140
C -0.525 -0.449 0.282
C -1.242 -0.096 1.401
C -0.963 1.133 1.995
N -0.044 1.972 1.534
N 0.656 1.639 0.452
H -0.688 -1.383 -0.228
H -1.998 -0.750 1.808
H -1.490 1.469 2.876

FC(F)(F)Oc1ccnc(CN[C@H]2CCCC[C@H]3CNCC[C@H]32)c1:

conformer	shape	relative energy (kJ/mol)
1	F1-C2-O5-C6 65°; C2-O5-C6-C7 170°; N9-C10-C11-N12 -62°; C10-C11-N12-C13 -51°; C11-N12-C13-C14 168°; C17 on C18 axial; C13 on C23 equatorial	0.0
2	F1-C2-O5-C6 177°; C2-O5-C6-C7 8°; N9-C10-C11-N12 -52°; C10-C11-N12-C13 -58°; C11-N12-C13-C14 155°; C17 on C18 axial; C13 on C23 equatorial	2.3
3	F1-C2-O5-C6 -62°; C2-O5-C6-C7 4°; N9-C10-C11-N12 -41°; C10-C11-N12-C13 -63°; C11-N12-C13-C14 149°; C17 on C18 axial; C13 on C23 equatorial	2.6
4	F1-C2-O5-C6 -62°; C2-O5-C6-C7 4°; N9-C10-C11-N12 -159°; C10-C11-N12-C13 80°; C11-N12-C13-C14 79°; C17 on C18 axial; C13 on C23 equatorial	3.8
5	F1-C2-O5-C6 -61°; C2-O5-C6-C7 0°; N9-C10-C11-N12 -56°; C10-C11-N12-C13 -59°; C11-N12-C13-C14 155°	19.0